Electron affinities of radicals (computed, gas phase, 298.15 K, ±1.8 kJ/mol)

radical: anion | electron affinity (kJ/mol)
- CCCOC(=O)[C](N)N: CCCOC(=O)[C-](N)N | 67
- CCCOC(=O)C([NH])N: CCCOC(=O)C([NH-])N | 154
- [NH]C(=O)CCC=O: [NH-]C(=O)CCC=O | 298
- NC(=O)[CH]CC=O: NC(=O)[CH-]CC=O | 186
- NC(=O)C[CH]C=O: NC(=O)C[CH-]C=O | 237